Bond strengths, computed (gas phase, 298.15 K, ±0.5 kcal/mol)

C#CCC=CCN(C)C

bond: radicals formed | bond dissociation enthalpy (kcal/mol)
C-C: [C]#C + [CH2]C=CCN(C)C | 110.1
C-C: C#C[CH2] + [CH]=CCN(C)C | 89.9
C-C: [CH]=CCC#C + [CH2]N(C)C | 93.8
C-N: C#CCC=C[CH2] + C[N]C | 65.4
C-N: C#CCC=CC[N]C + [CH3] | 78.9
C-H: [C]#CCC=CCN(C)C + [H] | 133.4
C-H: C#C[CH]C=CCN(C)C + [H] | 78.6
C-H: C#CC[C]=CCN(C)C + [H] | 109.8
C-H: C#CCC=[C]CN(C)C + [H] | 110.3
C-H: C#CCC=C[CH]N(C)C + [H] | 79.6
C-H: C#CCC=CCN([CH2])C + [H] | 92.8

C#CCC=CC[N+](=O)[O-]

C-C: [C]#C + [CH2]C=CC[N+](=O)[O-] | 110.1
C-C: C#C[CH2] + [CH]=CC[N+](=O)[O-] | 90.6
C-C: [CH]=CCC#C + [CH2][N+](=O)[O-] | 101.8
C-H: [C]#CCC=CC[N+](=O)[O-] + [H] | 133.7
C-H: C#C[CH]C=CC[N+](=O)[O-] + [H] | 79.2
C-H: C#CC[C]=CC[N+](=O)[O-] + [H] | 110.2
C-H: C#CCC=[C]C[N+](=O)[O-] + [H] | 111.7
C-H: C#CCC=C[CH][N+](=O)[O-] + [H] | 84.5
C-N: C#CCC=C[CH2] + O=[N+][O-] | 46.4

C=CCC=CCC#N

C-C: [CH]=C + [CH2]C=CCC#N | 86.2
C-C: [CH2]C=C + [CH]=CCC#N | 87.6
C-C: [CH]=CCC=C + [CH2]C#N | 94.4
C-C: [CH2]C=CCC=C + [C]#N | 106.0
C-H: [CH]=CCC=CCC#N + [H] | 111.3
C-H: C=[C]CC=CCC#N + [H] | 108.1
C-H: C=C[CH]C=CCC#N + [H] | 75.6
C-H: C=CC[C]=CCC#N + [H] | 109.3
C-H: C=CCC=[C]CC#N + [H] | 110.7
C-H: C=CCC=C[CH]C#N + [H] | 81.1

C=CCC=CCC(N)=O

C-C: [CH]=C + [CH2]C=CCC(N)=O | 85.9
C-C: [CH2]C=C + [CH]=CCC(N)=O | 87.3
C-C: [CH]=CCC=C + [CH2]C(N)=O | 98.4
C-C: [CH2]C=CCC=C + N[C]=O | 73.2
C-N: C=CCC=CC[C]=O + [NH2] | 99.2
C-H: [CH]=CCC=CCC(N)=O + [H] | 110.6
C-H: C=[C]CC=CCC(N)=O + [H] | 108.0
C-H: C=C[CH]C=CCC(N)=O + [H] | 76.5
C-H: C=CC[C]=CCC(N)=O + [H] | 108.8
C-H: C=CCC=[C]CC(N)=O + [H] | 108.6
C-H: C=CCC=C[CH]C(N)=O + [H] | 82.2
N-H: C=CCC=CCC([NH])=O + [H] | 112.8

C=CCC=CCCC

C-C: [CH]=C + [CH2]C=CCCC | 85.7
C-C: [CH2]C=C + [CH]=CCCC | 86.3
C-C: [CH]=CCC=C + [CH2]CC | 101.0
C-C: [CH2]C=CCC=C + [CH2]C | 74.2
C-C: [CH2]CC=CCC=C + [CH3] | 89.8
C-H: [CH]=CCC=CCCC + [H] | 111.2
C-H: C=[C]CC=CCCC + [H] | 107.8
C-H: C=C[CH]C=CCCC + [H] | 75.3
C-H: C=CC[C]=CCCC + [H] | 108.8
C-H: C=CCC=[C]CCC + [H] | 108.4
C-H: C=CCC=C[CH]CC + [H] | 85.4
C-H: C=CCC=CC[CH]C + [H] | 99.0
C-H: [CH2]CCC=CCC=C + [H] | 101.4

C=CCC=CCCN

C-C: [CH]=C + [CH2]C=CCCN | 85.7
C-C: [CH2]C=C + [CH]=CCCN | 86.3
C-C: [CH]=CCC=C + [CH2]CN | 101.8
C-C: [CH2]C=CCC=C + [CH2]N | 68.2
C-N: [CH2]CC=CCC=C + [NH2] | 86.3
C-H: [CH]=CCC=CCCN + [H] | 110.9
C-H: C=[C]CC=CCCN + [H] | 107.8
C-H: C=C[CH]C=CCCN + [H] | 75.9
C-H: C=CC[C]=CCCN + [H] | 108.8
C-H: C=CCC=[C]CCN + [H] | 108.3
C-H: C=CCC=C[CH]CN + [H] | 86.6
C-H: C=CCC=CC[CH]N + [H] | 91.5
N-H: C=CCC=CCC[NH] + [H] | 100.4

CC(=O)CC=CCCN

C-C: [CH3] + NCCC=CC[C]=O | 85.2
C-C: C[C]=O + [CH2]C=CCCN | 69.7
C-C: [CH2]C(C)=O + [CH]=CCCN | 96.1
C-C: [CH]=CCC(C)=O + [CH2]CN | 102.8
C-C: [CH2]C=CCC(C)=O + [CH2]N | 69.4
C-N: [CH2]CC=CCC(C)=O + [NH2] | 87.6
C-H: [CH2]C(=O)CC=CCCN + [H] | 96.8
C-H: CC(=O)[CH]C=CCCN + [H] | 81.5
C-H: CC(=O)C[C]=CCCN + [H] | 109.0
C-H: CC(=O)CC=[C]CCN + [H] | 109.3
C-H: CC(=O)CC=C[CH]CN + [H] | 87.5
C-H: CC(=O)CC=CC[CH]N + [H] | 91.2
N-H: CC(=O)CC=CCC[NH] + [H] | 101.0

CC(=O)NCC=CCF

C-C: [CH3] + O=[C]NCC=CCF | 88.5
C-N: C[C]=O + [NH]CC=CCF | 96.1
C-N: CC([NH])=O + [CH2]C=CCF | 80.8
C-C: [CH2]NC(C)=O + [CH]=CCF | 95.0
C-C: [CH]=CCNC(C)=O + [CH2]F | 102.4
C-F: [CH2]C=CCNC(C)=O + [F] | 97.6
C-H: [CH2]C(=O)NCC=CCF + [H] | 98.5
N-H: CC(=O)[N]CC=CCF + [H] | 108.2
C-H: CC(=O)N[CH]C=CCF + [H] | 78.9
C-H: CC(=O)NC[C]=CCF + [H] | 109.6
C-H: CC(=O)NCC=[C]CF + [H] | 110.2
C-H: CC(=O)NCC=C[CH]F + [H] | 85.6